**Enthalpies of isomers, calculated (gas phase, 298.15 K, machine-learned potential, ±0.3 kcal/mol)**

C5H10BN

isomer: enthalpy above the lowest of these (kcal/mol)
CB(C)CCC#N: 0.0
CCCBCC#N: 12.0
CC#CBCCN: 40.5

C20H28N2OS

CN(C)c1scc2c1[C@H](Cc1ccc(CO)cc1)CC[C@@H]2N(C)C: 0.0
CN(C)c1scc2c1[C@H](Cc1ccc(CO)cc1)CC[C@H]2N(C)C: 0.7

C6H7FO4

O=C(O)C[C@H]1COC(=O)[C@H]1F: 0.0
O=C(O)C[C@H]1COC(=O)[C@@H]1F: 0.1

C13H23FN4O3S

C#C[C@H]1N[C@H](CN)N(C)[C@@H](S(=O)(=O)N[C@H]2CCCCO2)[C@@H]1F: 0.0
C#C[C@H]1N[C@H](CN)N(C)[C@@H](S(=O)(=O)N[C@H]2CCCCO2)[C@H]1F: 4.3

C8H11NO

N#C/C(=C\CCO)C1CC1: 0.0
N#C/C(=C/CCO)C1CC1: 0.4

C12H15FN2O7S2

CO[C@H]1C[C@H](C(N)=O)O[C@@H]1S(=O)(=O)c1ccc(S(N)(=O)=O)cc1F: 0.0
CO[C@H]1C[C@@H](C(N)=O)O[C@@H]1S(=O)(=O)c1ccc(S(N)(=O)=O)cc1F: 0.2
CO[C@H]1C[C@H](C(N)=O)O[C@H]1S(=O)(=O)c1ccc(S(N)(=O)=O)cc1F: 3.4
CO[C@H]1C[C@@H](C(N)=O)O[C@H]1S(=O)(=O)c1ccc(S(N)(=O)=O)cc1F: 3.4

C16H22N2O

Oc1ccccc1/N=C/[C@H]1CCNC[C@@H]2CC[C@@H]2C1: 0.0
Oc1ccccc1/N=C/[C@H]1CCNC[C@H]2CC[C@H]2C1: 0.4
Oc1ccccc1/N=C\[C@H]1CCNC[C@H]2CC[C@@H]2C1: 1.7
Oc1ccccc1/N=C\[C@H]1CCNC[C@H]2CC[C@H]2C1: 3.4

C13H18N4

C(=N/c1nnc[nH]1)/[C@H]1CC[C@@H]2C[C@H]3CC[C@@]23C1: 0.0
C(=N/c1nnc[nH]1)/[C@H]1CC[C@H]2C[C@H]3CC[C@]23C1: 45.2